Enthalpies of isomers (calculated, isolated molecules, 298.15 K)

C5H5ClN2O4 (±0.01 eV):

| isomer | enthalpy above the lowest of these (eV) |
| --- | --- |
| O=C1NC(=O)[C@H]([N+](=O)[O-])[C@H]1CCl | 0.000 |
| O=C1NC(=O)[C@@H](CCl)[C@H]1[N+](=O)[O-] | 0.079 |

C14H22N2O2S4 (±0.014 eV):

| isomer | enthalpy above the lowest of these (eV) |
| --- | --- |
| C=C[C@]1(S(C)(=O)=O)[C@H](Sc2nsc(SC)n2)C[C@H]1C(C)(C)C | 0.106 |
| C=C[C@]1(S(C)(=O)=O)[C@H](C(C)(C)C)C[C@@H]1Sc1nsc(SC)n1 | 0.054 |
| C=C[C@]1(S(C)(=O)=O)[C@@H](Sc2nsc(SC)n2)C[C@@H]1C(C)(C)C | 0.000 |
| C=C[C@@]1(S(C)(=O)=O)[C@H](C(C)(C)C)C[C@@H]1Sc1nsc(SC)n1 | 0.092 |

C10H13BrF3O3P (±0.012 eV):

| isomer | enthalpy above the lowest of these (eV) |
| --- | --- |
| CC(=O)[C@](Br)(C=O)[P@](COC(F)(F)F)C1CCC1 | 0.078 |
| CC(=O)[C@](Br)(C=O)[P@@](COC(F)(F)F)C1CCC1 | 0.000 |

C6H7NO3 (±0.009 eV):

| isomer | enthalpy above the lowest of these (eV) |
| --- | --- |
| O=CCC(=O)/N=C\[C@H]1CO1 | 0.014 |
| O=CCC(=O)/N=C/[C@H]1CO1 | 0.000 |

C11H13N (±0.02 eV):

| isomer | enthalpy above the lowest of these (eV) |
| --- | --- |
| CCc1cc2cccc(C)c2[nH]1 | 0.000 |
| CC#Cc1cccc(N(C)C)c1 | 2.347 |
| Nc1ccc(C2=CCCC2)cc1 | 0.610 |

C9H7ClN2O2 (±0.01 eV):

| isomer | enthalpy above the lowest of these (eV) |
| --- | --- |
| O=[N+]([O-])c1ccc(/C=C\C=N\Cl)cc1 | 0.125 |
| O=[N+]([O-])c1ccc(/C=C/C=N\Cl)cc1 | 0.035 |
| O=[N+]([O-])c1ccc(/C=C/C=N/Cl)cc1 | 0.000 |
| O=[N+]([O-])c1ccc(/C=C\C=N/Cl)cc1 | 0.235 |

C7H15NS (±0.008 eV):

| isomer | enthalpy above the lowest of these (eV) |
| --- | --- |
| CC(C)(C)C/C=N/CS | 0.000 |
| CC(C)(C)C/C=N\CS | 0.140 |

C13H18N2O2 (±0.03 eV):

| isomer | enthalpy above the lowest of these (eV) |
| --- | --- |
| CC(=O)N[C@H](NC(=O)c1ccccc1)C(C)C | 0.095 |
| CCOc1c(C#N)ccnc1OC(C)(C)CC | 2.029 |
| C=CC[C@H](N)C(=O)NCc1ccc(OC)cc1 | 1.909 |
| N[C@H](Oc1ccccc1)C(=O)NCC1CCC1 | 1.955 |
| CC(=O)NCNC(=O)c1cccc(C(C)C)c1 | 0.083 |
| CC(C)(C)CC(=O)O/N=C/c1ccc(N)cc1 | 2.247 |
| CC(C)c1cncc(O[C@]23CCCC[C@H]2O3)n1 | 2.238 |
| CC(C)(C)c1cccc(C(=O)NCC(N)=O)c1 | 0.000 |